Calculated positions (Å), displacements from the relaxed shape (Å), forces (kcal/mol/Å, ±0.2) and work on the way back, half of force times distance (kcal/mol), distorted molecules. Atoms in the order of the SMILES, hydrogens last

# CSCC(=O)OC(=O)C[SiH3]

atom x y z dx dy dz Fx Fy Fz work
C1 3.003 0.136 1.399 0.007 -0.021 0.009 -24.0 14.3 -16.4 0.3
S2 1.583 -0.215 2.450 -0.014 0.007 -0.011 1.8 -1.4 3.7 0.0
C3 0.773 -1.536 1.506 -0.007 -0.019 0.009 24.6 15.7 -29.7 0.4
C4 -0.139 -0.902 0.476 0.018 0.018 -0.012 -24.9 -11.0 5.1 0.4
O5 -1.349 -0.929 0.579 0.007 -0.007 0.003 24.1 4.5 -5.8 -0.1
O6 0.530 -0.340 -0.577 -0.006 0.037 -0.030 11.9 -24.5 30.7 0.9
C7 -0.079 0.463 -1.497 -0.012 -0.012 -0.003 -2.2 11.5 -22.6 0.0
O8 0.388 0.471 -2.598 -0.040 -0.020 -0.020 2.7 -1.9 -3.9 0.0
C9 -1.191 1.305 -1.057 0.019 -0.003 -0.015 -26.7 -9.2 -4.9 0.2
Si10 -2.910 0.453 -1.409 -0.031 -0.012 -0.010 19.2 10.6 7.7 0.4
H11 3.566 0.897 1.888 -0.013 -0.014 -0.023 9.6 10.7 12.2 0.3
H12 2.675 0.558 0.439 0.007 0.011 0.007 3.3 -8.6 6.2 0.0
H13 3.609 -0.727 1.264 -0.002 0.002 0.020 9.8 -16.2 -3.4 0.1
H14 0.180 -2.096 2.188 -0.016 0.020 0.000 -10.5 -10.2 9.3 0.0
H15 1.552 -2.166 1.027 0.020 -0.032 0.019 -12.7 7.9 6.9 0.2
H16 -1.136 1.524 -0.018 0.016 0.002 -0.041 -0.7 1.1 20.2 0.4
H17 -1.132 2.228 -1.594 0.029 -0.006 0.018 -0.3 10.4 -11.3 0.1
H18 -3.702 0.477 -0.181 0.010 0.023 0.008 -2.5 -1.5 2.7 0.0
H19 -3.609 1.233 -2.429 -0.051 -0.032 0.008 -2.0 3.8 -4.9 0.0
H20 -2.680 -0.892 -1.914 -0.009 0.002 0.008 -0.3 -6.2 -1.8 0.0

Sum of the work: 3.8 kcal/mol. Energy above the relaxed shape: 3.8 kcal/mol

# C#CCC[C@H](CC#N)N=O

atom x y z dx dy dz Fx Fy Fz work
C1 -2.072 1.402 1.741 0.034 -0.021 0.026 -29.0 81.5 48.6 0.7
C2 -1.780 0.430 1.150 -0.001 -0.001 0.036 25.8 -79.0 -51.6 0.9
C3 -1.362 -0.777 0.384 -0.020 -0.021 0.005 38.6 51.7 -15.2 1.0
C4 0.194 -1.012 0.493 0.029 -0.012 0.001 -28.9 20.5 -14.1 0.5
C5 0.998 0.230 0.062 0.000 0.018 -0.026 10.7 -11.4 18.5 0.3
C6 0.708 0.791 -1.327 0.039 0.022 -0.032 -74.9 -37.5 35.7 2.4
C7 0.566 -0.267 -2.310 0.001 0.007 0.006 -2.9 -35.3 -45.7 0.3
N8 0.425 -1.099 -3.129 -0.025 0.019 -0.031 5.2 32.4 35.3 0.3
N9 2.457 -0.224 0.086 0.035 0.017 0.015 -31.0 -2.5 -55.1 1.0
O10 2.958 -0.114 1.138 0.001 0.020 -0.008 24.6 5.5 53.0 0.1
H11 -2.415 2.287 2.267 -0.002 -0.001 0.018 8.1 -16.4 -8.8 0.1
H12 -1.840 -1.607 0.787 0.030 0.024 0.028 -22.4 -36.1 10.9 0.6
H13 -1.627 -0.646 -0.686 0.002 0.010 -0.017 -1.0 -4.8 15.7 0.2
H14 0.409 -1.268 1.518 -0.015 -0.013 -0.001 7.9 1.2 7.3 0.1
H15 0.448 -1.847 -0.141 0.018 0.000 0.002 2.7 -7.4 -4.9 0.0
H16 0.896 0.999 0.834 -0.006 -0.003 0.001 -0.1 0.8 -5.0 0.0
H17 -0.284 1.313 -1.254 -0.006 0.008 -0.004 20.0 -6.7 -4.5 0.1
H18 1.421 1.462 -1.598 -0.014 -0.020 0.000 46.8 43.6 -19.8 0.8

Sum of the work: 9.4 kcal/mol. Energy above the relaxed shape: 9.1 kcal/mol